**Vibrations of NNc1ccc(C(=O)c2c[nH]nn2)nc1, C8H8N6O (calculated, gas phase, harmonic)**

Vibrational wavenumbers, cm⁻¹: 31, 37, 78, 105, 132, 192, 204, 258, 284, 318, 358, 397, 424, 474, 525, 554, 587, 601, 651, 652, 699, 709, 740, 802, 842, 861, 873, 916, 923, 935, 971, 996, 1028, 1035, 1046, 1119, 1135, 1178, 1232, 1276, 1301, 1314, 1323, 1329, 1350, 1373, 1409, 1493, 1509, 1529, 1563, 1623, 1635, 1694, 1725, 3144, 3201, 3223, 3325, 3458, 3570, 3606, 3668
Zero-point energy: 4.683 eV
Entropy at 298.15 K (vibrations below 60 cm^-1 counted as 60): 465.7 J/(mol K)
Rotational constants (GHz): 1.901, 0.283, 0.247